Tautomers, computed (gas phase, 298.15 K, ±2 kJ/mol):

{"tautomer_a": "C=C(O)NCCC(C)c1ccccc1", "tautomer_b": "CC(=O)NCCC(C)c1ccccc1", "delta_h_a_to_b_kj_per_mol": -112, "delta_g_a_to_b_kj_per_mol": -112}
{"tautomer_a": "CC(O)=NCCC(C)c1ccccc1", "tautomer_b": "CC(=O)NCCC(C)c1ccccc1", "delta_h_a_to_b_kj_per_mol": -52, "delta_g_a_to_b_kj_per_mol": -54}
{"tautomer_a": "C=C(O)OC(C)CCC(C)C", "tautomer_b": "CC(=O)OC(C)CCC(C)C", "delta_h_a_to_b_kj_per_mol": -111, "delta_g_a_to_b_kj_per_mol": -112}
{"tautomer_a": "C=C(O)OC(C)CCC(F)(F)F", "tautomer_b": "CC(=O)OC(C)CCC(F)(F)F", "delta_h_a_to_b_kj_per_mol": -111, "delta_g_a_to_b_kj_per_mol": -114}
{"tautomer_a": "C=C(O)OC(C)CCC1CC1", "tautomer_b": "CC(=O)OC(C)CCC1CC1", "delta_h_a_to_b_kj_per_mol": -114, "delta_g_a_to_b_kj_per_mol": -116}
{"tautomer_a": "C=C(O)OC(C)CCC=O", "tautomer_b": "CC(=O)OC(C)CCC=O", "delta_h_a_to_b_kj_per_mol": -112, "delta_g_a_to_b_kj_per_mol": -116}
{"tautomer_a": "CC(=O)OC(C)CC=CO", "tautomer_b": "CC(=O)OC(C)CCC=O", "delta_h_a_to_b_kj_per_mol": -22, "delta_g_a_to_b_kj_per_mol": -25}
{"tautomer_a": "C=C(O)OC(C)CC=CO", "tautomer_b": "CC(=O)OC(C)CCC=O", "delta_h_a_to_b_kj_per_mol": -149, "delta_g_a_to_b_kj_per_mol": -150}
{"tautomer_a": "C=C(O)OC(C)CCN(C)C", "tautomer_b": "CC(=O)OC(C)CCN(C)C", "delta_h_a_to_b_kj_per_mol": -104, "delta_g_a_to_b_kj_per_mol": -112}
{"tautomer_a": "C=C(O)OC(C)CCS", "tautomer_b": "CC(=O)OC(C)CCS", "delta_h_a_to_b_kj_per_mol": -112, "delta_g_a_to_b_kj_per_mol": -113}
{"tautomer_a": "C=C(O)OC(C)CCS(C)(=O)=O", "tautomer_b": "CC(=O)OC(C)CCS(C)(=O)=O", "delta_h_a_to_b_kj_per_mol": -102, "delta_g_a_to_b_kj_per_mol": -106}
{"tautomer_a": "C=C(O)OCCC(C)Br", "tautomer_b": "CC(=O)OCCC(C)Br", "delta_h_a_to_b_kj_per_mol": -108, "delta_g_a_to_b_kj_per_mol": -110}
{"tautomer_a": "CC(=O)OCCC(C)=C(O)O", "tautomer_b": "CC(=O)OCCC(C)C(=O)O", "delta_h_a_to_b_kj_per_mol": -94, "delta_g_a_to_b_kj_per_mol": -95}
{"tautomer_a": "C=C(O)OCCC(C)C(=O)O", "tautomer_b": "CC(=O)OCCC(C)C(=O)O", "delta_h_a_to_b_kj_per_mol": -112, "delta_g_a_to_b_kj_per_mol": -114}
{"tautomer_a": "C=C(O)OCCC(C)=C(O)O", "tautomer_b": "CC(=O)OCCC(C)C(=O)O", "delta_h_a_to_b_kj_per_mol": -202, "delta_g_a_to_b_kj_per_mol": -206}
{"tautomer_a": "CC(=O)OCCC(C)=C(N)O", "tautomer_b": "CC(=O)OCCC(C)C(N)=O", "delta_h_a_to_b_kj_per_mol": -99, "delta_g_a_to_b_kj_per_mol": -96}
{"tautomer_a": "C=C(O)OCCC(C)C(=N)O", "tautomer_b": "CC(=O)OCCC(C)C(N)=O", "delta_h_a_to_b_kj_per_mol": -164, "delta_g_a_to_b_kj_per_mol": -169}
{"tautomer_a": "CC(=O)OCCC(C)C(=N)O", "tautomer_b": "CC(=O)OCCC(C)C(N)=O", "delta_h_a_to_b_kj_per_mol": -62, "delta_g_a_to_b_kj_per_mol": -64}
{"tautomer_a": "C=C(O)OCCC(C)=C(N)O", "tautomer_b": "CC(=O)OCCC(C)C(N)=O", "delta_h_a_to_b_kj_per_mol": -220, "delta_g_a_to_b_kj_per_mol": -218}
{"tautomer_a": "CC(=O)OCCC(C)=CO", "tautomer_b": "CC(=O)OCCC(C)C=O", "delta_h_a_to_b_kj_per_mol": -31, "delta_g_a_to_b_kj_per_mol": -31}
{"tautomer_a": "C=C(O)OCCC(C)C=O", "tautomer_b": "CC(=O)OCCC(C)C=O", "delta_h_a_to_b_kj_per_mol": -104, "delta_g_a_to_b_kj_per_mol": -110}
{"tautomer_a": "C=C(O)OCCC(C)=CO", "tautomer_b": "CC(=O)OCCC(C)C=O", "delta_h_a_to_b_kj_per_mol": -141, "delta_g_a_to_b_kj_per_mol": -143}